**Geometry (calculated, isolated molecules, Å, at the energy minimum)**

38
C18H18OS
H -2.54 3.20 1.17
H 0.22 2.97 -0.63
C -1.35 -2.67 -1.35
C 0.68 -1.52 -2.20
C -0.92 -0.22 -0.94
C -0.53 2.22 -0.43
H -2.83 2.99 3.58
H -1.85 -0.14 -0.37
C -1.97 2.52 3.12
H 1.70 1.69 -1.89
H -1.21 1.71 4.98
H 1.38 -0.40 1.29
C -0.72 2.07 1.06
S 3.01 -0.38 -3.21
H 2.31 -2.32 -4.46
H 1.09 -0.63 3.74
H -3.33 -1.88 -1.11
H 0.95 -2.48 -2.60
C 1.48 -0.40 -2.35
C -1.07 1.80 3.91
H 3.19 -2.78 -2.97
C -1.80 2.64 1.74
C 3.14 -2.07 -3.80
H -1.47 2.57 -0.87
H 4.07 -2.12 -4.36
O -0.97 -3.72 -1.82
C 0.16 1.36 1.87
H 2.34 1.07 1.54
C 1.25 0.39 3.40
C -0.53 -1.43 -1.49
C 1.07 0.82 -1.78
H -2.52 -2.23 0.40
C 1.44 0.54 1.84
C -0.00 1.23 3.24
H 2.04 0.84 4.00
H -3.12 -3.57 -0.60
C -0.12 0.92 -1.08
C -2.67 -2.58 -0.62
SMILES: CSc1cc(Cc2cccc3c2CC3)cc(C(C)=O)c1

26
C7H13NO5
H 3.00 -1.64 2.02
C -2.28 1.29 -0.56
C -4.27 1.90 -1.61
C 3.29 -2.18 -0.03
O 0.39 1.76 0.56
H -4.77 2.14 -0.67
H -0.30 2.44 0.50
H -0.85 0.55 1.67
H 3.14 -1.71 -1.01
O 2.47 -3.31 0.14
H 4.32 -2.55 0.00
O -3.25 0.91 -1.39
H -4.96 1.45 -2.31
C -0.28 0.54 0.74
N 2.01 -0.21 0.84
H 2.18 0.77 0.74
C 3.12 -1.13 1.06
O -2.26 2.36 -0.00
H -1.69 -0.75 -0.28
H 4.02 -0.52 1.11
C -1.22 0.23 -0.42
H 1.60 -2.98 0.42
H -3.83 2.81 -2.02
H -0.66 0.19 -1.35
O 0.34 -1.75 0.99
C 0.73 -0.59 0.87
SMILES: COC(=O)C[C@H](O)C(=O)NCCO

20
C5H9F3N2O
C 0.46 -1.58 -0.93
H 0.68 -0.78 1.55
H 1.63 2.62 -0.68
F -2.55 -0.27 1.52
H -0.31 0.00 -2.15
H -1.07 1.12 -0.08
F -1.46 -1.75 2.63
H 1.43 -0.28 -2.34
H 1.41 -1.87 -0.46
C -1.37 -0.56 2.04
N 1.12 2.01 -1.30
C -0.11 0.84 0.37
H 0.15 -2.35 -1.63
H 0.16 1.58 1.12
O -0.56 -1.52 0.07
H 0.21 2.44 -1.48
N 0.94 0.77 -0.63
C -0.25 -0.53 1.02
F -1.12 0.35 3.00
C 0.62 -0.24 -1.62
SMILES: NN1CCO[C@H](C(F)(F)F)C1

34
C10H14N8OS
N 0.93 0.98 -2.19
N 3.21 -0.27 -0.34
H -2.33 0.65 -3.70
H -3.03 0.59 0.56
C 0.44 1.51 2.81
C -0.39 -0.92 -0.94
C 0.92 -0.37 -1.64
C -0.10 -1.10 0.59
N 3.59 -0.51 0.94
N 0.54 0.51 3.64
H 1.18 -1.03 -2.46
C 1.89 -0.48 -0.51
H 0.73 1.66 -1.47
C 2.48 -0.87 1.57
H -1.33 -0.45 2.31
N 1.77 2.27 4.28
H 0.23 1.06 -2.91
H -1.39 0.98 -1.21
C -1.09 -0.15 1.29
H -0.61 -1.89 -1.38
O 1.39 0.97 4.60
C -1.66 -0.07 -1.04
N 1.20 2.59 3.21
H -0.38 -2.11 0.91
H 2.53 -1.12 2.62
C 1.37 -0.86 0.69
H -2.77 -1.16 0.44
H -3.46 -0.09 -1.96
H 3.88 0.06 -1.00
H -2.35 -0.95 -4.01
C -2.29 -0.18 0.35
S -0.51 1.58 1.37
N -2.56 -0.55 -2.07
N -2.01 -0.25 -3.36
SMILES: NN[C@H]1C[C@H](Sc2nnon2)[C@@H]2c3cn[nH]c3[C@H](N)[C@@H]21

19
C9H6N4
N -0.99 -2.83 2.03
C -1.79 -1.66 -0.38
N 1.72 4.08 -1.88
C -2.41 -2.80 0.09
H -2.09 -1.20 -1.31
H -3.21 -3.26 -0.46
C 1.17 2.24 -0.87
N 0.75 3.10 -1.77
C -1.98 -3.35 1.29
H 3.58 4.34 -0.90
C 0.50 1.08 -0.44
C -0.75 -1.10 0.37
C -0.40 -1.73 1.57
H 0.40 -1.32 2.17
H -2.44 -4.24 1.69
C 2.68 3.78 -1.05
H 2.94 2.15 0.31
C -0.07 0.08 -0.06
N 2.39 2.63 -0.39
SMILES: C(#Cc1nnc[nH]1)c1cccnc1

18
C5H10ClNO
H 0.75 -1.26 -0.31
C -0.15 1.21 -1.17
Cl -2.47 -0.58 1.32
H 0.02 2.28 -1.28
H 1.81 2.24 0.46
H -1.20 1.02 -1.37
H -1.67 -1.13 -0.82
C 1.69 1.16 0.54
N -1.28 -2.75 0.49
H 1.97 0.86 1.55
H -0.41 1.25 0.96
H 2.38 0.70 -0.16
C 0.10 -0.75 0.41
C 0.25 0.76 0.23
C -1.30 -1.28 0.19
H 0.42 -1.04 1.41
H 0.45 0.70 -1.92
O -1.34 -3.41 -0.52
SMILES: CC(C)C[C@H](Cl)N=O